Calculated geometry (isolated molecules, Å, at the energy minimum)

24
C8H14O2
H 0.743 0.633 -1.503
H -1.981 0.725 2.329
C -2.030 -0.681 0.670
H 0.389 0.636 2.063
H 3.210 0.411 -1.159
O -1.834 2.716 0.010
H 0.547 -1.324 0.796
H -1.943 -1.478 1.417
H 2.435 1.096 0.266
H 2.923 -0.601 0.253
C -1.655 0.671 1.287
C 1.294 -1.414 -1.840
O -1.087 -0.861 -0.363
H -3.470 1.680 0.525
C 0.173 -0.482 0.194
C 2.505 0.204 -0.355
H 1.994 -1.206 -2.649
C -2.369 1.780 0.549
H 1.678 -2.268 -1.277
H 0.337 -1.695 -2.272
H 0.148 1.655 0.639
C -0.134 0.716 1.113
C 1.153 -0.202 -0.928
H -3.028 -0.712 0.235

Structure: CC(C)[C@H]1C[C@@H](C=O)CO1

17
C6H9BrO
H -1.412 0.393 -0.925
C -1.069 -0.280 -0.134
H -1.410 -1.986 -1.489
H 0.619 1.837 2.569
H 0.543 -0.904 -2.356
H 1.324 -2.170 -1.383
H 0.605 3.437 1.643
C 0.669 -1.303 -1.344
H 0.335 2.216 -0.464
C 0.548 2.358 1.624
Br -0.579 -2.998 0.609
C 0.392 1.690 0.483
H 0.454 -0.229 1.396
H -1.839 -0.350 0.630
C 0.272 0.206 0.410
O 1.248 -0.308 -0.509
C -0.699 -1.609 -0.762

Structure: C=C[C@H]1C[C@H](Br)CO1

45
C17H21N3O2S2
C 1.711 1.583 -1.127
H -2.320 -1.443 1.220
H 2.617 1.628 -3.056
H 1.246 4.008 1.386
H -0.902 -3.659 2.774
H 0.332 -3.992 0.651
C -0.009 -0.917 -4.867
C -1.754 2.321 1.012
C 0.578 -0.998 2.288
C -1.011 -1.387 -3.987
C -0.323 2.526 1.480
H -0.394 4.673 1.356
H -0.602 -2.717 -0.117
H 2.437 2.231 -0.659
H -1.827 2.358 -0.075
N -1.111 -1.038 -2.725
H 1.546 -1.723 0.480
C 0.871 0.358 -3.038
O 1.390 1.229 3.356
C 0.932 -0.045 -4.391
H -1.758 -2.083 -4.351
H -2.888 -2.083 2.762
C -0.270 0.215 -0.886
H 0.265 3.899 -0.086
N 1.420 -2.154 2.604
H 0.001 -1.252 -5.894
H -0.294 2.492 2.566
C -1.297 -3.240 1.849
H 2.396 -1.871 2.593
O 2.692 0.224 1.494
C -0.180 -0.164 -2.244
S -0.981 -0.796 3.126
C 0.238 3.858 1.004
C 0.857 -2.034 1.257
H -1.073 -0.192 -0.288
C 1.810 1.240 -2.449
H -2.021 -3.948 1.441
H -2.143 1.367 1.365
S 1.436 0.554 2.099
C 0.655 1.066 -0.338
H -2.377 3.118 1.417
N 0.567 1.424 1.043
C -0.177 -3.044 0.836
H 1.720 0.336 -5.028
C -2.004 -1.928 2.146

Structure: CC(C)N(c1ccc2cccnc2c1)S(=O)(=O)[C@]12N[C@H]1CCCS2

13
C4H5F3O
C -1.270 0.253 1.072
H 0.614 -1.937 -1.551
C -0.509 0.707 -0.152
O -0.066 -1.308 -1.300
H -0.029 1.646 0.108
H 2.529 -0.884 -0.770
H -1.242 0.888 -0.937
F -2.146 1.196 1.445
H 2.200 0.697 0.140
C 1.822 -0.149 -0.410
F -0.456 0.037 2.111
F -1.959 -0.869 0.866
C 0.513 -0.278 -0.622

Structure: C=C(O)CC(F)(F)F

45
C14H22ClFN4O3
Cl -1.364 -1.179 2.118
C 1.197 3.169 1.123
H 0.870 -2.380 1.514
F 0.974 -0.225 -1.473
C -0.816 -1.560 -0.610
H -2.518 -2.386 0.483
N 3.014 1.943 2.147
H 1.355 -2.391 -2.217
H -0.104 -4.942 -0.068
C -1.167 3.115 -0.242
C 1.232 -2.661 0.529
H -1.089 -3.940 0.989
H 1.957 -1.922 0.189
C 0.095 -2.848 -0.488
C -1.935 -1.477 0.445
H 1.758 -3.611 0.624
H 1.092 5.580 2.688
C -0.360 2.009 -0.055
C -1.487 -1.427 -1.996
H 2.548 3.875 2.462
H 1.995 5.883 1.206
H 0.043 -3.526 -2.576
O -0.802 0.824 -0.590
N 2.418 3.162 1.766
H 0.561 -0.253 0.475
H 1.434 -4.053 -1.645
C 0.477 4.374 1.008
O -3.525 -2.501 -1.679
H 3.474 1.566 1.328
C -0.736 -4.054 -0.035
C 1.006 5.645 1.600
H -0.751 -1.448 -2.789
H 0.342 6.476 1.374
H -1.307 5.210 0.194
H -2.594 -0.647 0.215
C 0.029 -0.283 -0.467
H 2.277 1.283 2.376
N 0.785 2.013 0.604
H -2.057 -0.503 -2.033
H -1.594 -4.245 -0.681
C 0.762 -3.213 -1.823
O -2.203 -3.299 -3.196
C -0.717 4.311 0.312
N -2.479 -2.502 -2.314
H -2.091 3.038 -0.792

Structure: Cc1ccc(O[C@H](F)[C@@](CCl)(C[N+](=O)[O-])C(C)(C)C)nc1NN